A relaxed molecule, calculated positions (Å). Atoms in the order of the SMILES, hydrogens last

C=C[C@@H](O/C=C/C(F)(F)F)c1ccncc1:

26
C=C[C@@H](O/C=C/C(F)(F)F)c1ccncc1
C -2.347 -2.394 -0.025
C -1.865 -1.613 0.938
C -0.895 -0.482 0.736
O 0.148 -0.704 1.693
C 0.962 0.331 1.970
C 0.958 1.545 1.416
C 1.918 2.583 1.866
F 2.757 2.146 2.812
F 1.285 3.655 2.368
F 2.668 3.033 0.849
C -0.360 -0.390 -0.669
C -0.977 0.426 -1.610
C -0.481 0.451 -2.908
N 0.570 -0.266 -3.312
C 1.156 -1.044 -2.398
C 0.733 -1.145 -1.078
H -3.056 -3.176 0.207
H -2.052 -2.276 -1.059
H -2.172 -1.754 1.967
H -1.393 0.459 0.993
H 1.667 0.068 2.744
H 0.298 1.847 0.620
H -1.831 1.035 -1.342
H -0.945 1.079 -3.656
H 2.007 -1.618 -2.740
H 1.248 -1.792 -0.383

Double bonds: C1=C2, C5=C6
Aromatic bonds: C11:C12, C11:C16, C12:C13, C13:N14, N14:C15, C15:C16

Angles: C1–C2–C3 125°, C2–C3–O4 105°, C2–C3–C11 114°, O4–C3–C11 112°, C3–O4–C5 117°, O4–C5–C6 128°, C5–C6–C7 121°, C6–C7–F8 113°, C6–C7–F9 112°, C6–C7–F10 112°, F8–C7–F9 107°, F8–C7–F10 107°, F9–C7–F10 106°, C3–C11–C12 121°, C3–C11–C16 121°, C12–C11–C16 118°, C11–C12–C13 119°, C12–C13–N14 124°, C13–N14–C15 117°, N14–C15–C16 124°, C11–C16–C15 119°

C3 [C@@H]: H20, O4, C11 clockwise seen from C2
C5=C6 E: O4 and C7 on opposite sides